Conformers (calculated, gas phase, atoms numbered as in the SMILES, hydrogens last, ±0.4 kJ/mol):

**CN(C)NC(=S)Nc1ccncc1**

{"conformer": "1", "shape": "C1-N2-N4-C5 -95°; N2-N4-C5-S6 163°; N4-C5-N7-C8 -177°; C5-N7-C8-C9 178°", "delta_e_kj_per_mol": 0.00}
{"conformer": "2", "shape": "C1-N2-N4-C5 -80°; N2-N4-C5-S6 145°; N4-C5-N7-C8 -31°; C5-N7-C8-C9 164°", "delta_e_kj_per_mol": 19.15}

**CNC(=S)NB(O)O**

{"conformer": "1", "shape": "C1-N2-C3-S4 -179°; N2-C3-N5-B6 180°; C3-N5-B6-O7 -180°; N5-B6-O7-H14 -180°; N5-B6-O8-H15 0°", "delta_e_kj_per_mol": 0.00}
{"conformer": "2", "shape": "C1-N2-C3-S4 0°; N2-C3-N5-B6 0°; C3-N5-B6-O7 -179°; N5-B6-O7-H14 0°; N5-B6-O8-H15 -180°; hydrogen bond N2-H···O8 1.94 Å", "delta_e_kj_per_mol": 10.85}
{"conformer": "3", "shape": "C1-N2-C3-S4 0°; N2-C3-N5-B6 0°; C3-N5-B6-O7 -180°; N5-B6-O7-H14 -179°; N5-B6-O8-H15 -180°; hydrogen bond N2-H···O8 1.96 Å", "delta_e_kj_per_mol": 19.63}

**CNC(=S)NC(C)(C)C**

{"conformer": "1", "shape": "C1-N2-C3-S4 177°; N2-C3-N5-C6 -179°; C3-N5-C6-C7 62°", "delta_e_kj_per_mol": 0.00}
{"conformer": "2", "shape": "C1-N2-C3-S4 2°; N2-C3-N5-C6 -2°; C3-N5-C6-C7 65°", "delta_e_kj_per_mol": 2.13}
{"conformer": "3", "shape": "C1-N2-C3-S4 -7°; N2-C3-N5-C6 175°; C3-N5-C6-C7 -61°", "delta_e_kj_per_mol": 2.59}
{"conformer": "4", "shape": "C1-N2-C3-S4 -144°; N2-C3-N5-C6 71°; C3-N5-C6-C7 170°", "delta_e_kj_per_mol": 23.38}
{"conformer": "5", "shape": "C1-N2-C3-S4 -149°; N2-C3-N5-C6 58°; C3-N5-C6-C7 126°", "delta_e_kj_per_mol": 24.70}

**CNC(=S)NC(F)(F)F**

{"conformer": "1", "shape": "C1-N2-C3-S4 1°; N2-C3-N5-C6 30°; C3-N5-C6-F7 172°", "delta_e_kj_per_mol": 0.00}
{"conformer": "2", "shape": "C1-N2-C3-S4 3°; N2-C3-N5-C6 -174°; C3-N5-C6-F7 59°", "delta_e_kj_per_mol": 18.42}
{"conformer": "3", "shape": "C1-N2-C3-S4 179°; N2-C3-N5-C6 -179°; C3-N5-C6-F7 -63°", "delta_e_kj_per_mol": 20.91}
{"conformer": "4", "shape": "C1-N2-C3-S4 163°; N2-C3-N5-C6 -50°; C3-N5-C6-F7 105°", "delta_e_kj_per_mol": 22.14}

**CNC(=S)NC(N)=O**

{"conformer": "1", "shape": "C1-N2-C3-S4 0°; N2-C3-N5-C6 1°; C3-N5-C6-N7 179°; N5-C6-N7-H14 23°; hydrogen bond N2-H···O8 1.85 Å", "delta_e_kj_per_mol": 0.00}
{"conformer": "2", "shape": "C1-N2-C3-S4 0°; N2-C3-N5-C6 -180°; C3-N5-C6-N7 1°; N5-C6-N7-H14 -179°", "delta_e_kj_per_mol": 16.65}
{"conformer": "3", "shape": "C1-N2-C3-S4 -179°; N2-C3-N5-C6 -180°; C3-N5-C6-N7 -1°; N5-C6-N7-H14 1°", "delta_e_kj_per_mol": 16.81}
{"conformer": "4", "shape": "C1-N2-C3-S4 -3°; N2-C3-N5-C6 11°; C3-N5-C6-N7 16°; N5-C6-N7-H14 170°", "delta_e_kj_per_mol": 28.52}

**CNC(=S)N[C@@H]1CO1**

{"conformer": "1", "shape": "C1-N2-C3-S4 3°; N2-C3-N5-C6 -24°; C3-N5-C6-C7 149°; hydrogen bond N2-H···O8 2.25 Å", "delta_e_kj_per_mol": 0.00}
{"conformer": "2", "shape": "C1-N2-C3-S4 -178°; N2-C3-N5-C6 -179°; C3-N5-C6-C7 -105°", "delta_e_kj_per_mol": 8.62}
{"conformer": "3", "shape": "C1-N2-C3-S4 -3°; N2-C3-N5-C6 175°; C3-N5-C6-C7 -94°", "delta_e_kj_per_mol": 9.70}
{"conformer": "4", "shape": "C1-N2-C3-S4 -4°; N2-C3-N5-C6 20°; C3-N5-C6-C7 -95°", "delta_e_kj_per_mol": 12.69}
{"conformer": "5", "shape": "C1-N2-C3-S4 153°; N2-C3-N5-C6 -35°; C3-N5-C6-C7 -178°", "delta_e_kj_per_mol": 16.17}